# Electron affinities of radicals (calculated, gas phase, 298.15 K, ±0.5 kcal/mol)

radical	anion	electron affinity (kcal/mol)
CP(C)COCC[NH]	CP(C)COCC[NH-]	25.3
CC(=O)NC1CCC[N]1	CC(=O)NC1CCC[N-]1	29.9
[CH2]C(=O)NC1CCCN1	[CH2-]C(=O)NC1CCCN1	35.4
[O]N=Cc1cc(O)[nH]n1	[O-]N=Cc1cc(O)[nH]n1	39.4
[CH2]C(=O)NCC(=O)OC=C	C=COC(=O)CNC([CH2-])=O	39.9
[CH2]C(=O)NCC(=N)OC	[CH2-]C(=O)NCC(=N)OC	42.8
O=C1[CH]CCN1Cl	O=C1[CH-]CCN1Cl	45.2
O=CN1C[C](C(=O)O)CC1=O	O=CN1C[C-](C(=O)O)CC1=O	53.6
O=C1OCC(CCl)[C]1CO	O=C1OCC(CCl)[C-]1CO	56.7
[O]CC1C(=O)OCC1CCl	O=C1OCC(CCl)C1C[O-]	63.4
CC(=O)[N]C1CCCN1	CC(=O)[N-]C1CCCN1	64.4
[O]c1cc(C=NO)n[nH]1	[O-]c1cc(C=NO)n[nH]1	64.6
O=CN1CC(C(=O)O)[CH]C1=O	O=CN1CC(C(=O)O)[CH-]C1=O	67.1
C=COC(=O)C[N]C(C)=O	C=COC(=O)C[N-]C(C)=O	69.9
CN(C)c1ccc2c(c1)[N]C(C=O)=N2	CN(C)c1ccc2nc(C=O)[n-]c2c1	70.3
COC(=N)C[N]C(C)=O	COC(=N)C[N-]C(C)=O	70.8
ON=CC1=N[N]C(O)=C1	ON=Cc1cc(O)[n-]n1	72.0
O=C(Cl)[C]1CCc2c(C(=O)O)nnnc2C(CCO)C1F	O=C(O)c1nnnc2c1CC[C-](C(=O)Cl)C(F)C2CCO	77.8
[O]C(=O)C1CC(=O)N(C=O)C1	O=CN1CC(C(=O)[O-])CC1=O	95.1
[O]C(=O)c1nnnc2c1CCC(C(=O)Cl)C(F)C2CCO	O=C([O-])c1nnnc2c1CCC(C(=O)Cl)C(F)C2CCO	103.2